# Enthalpies of isomers, calculated (isolated molecules, 298.15 K)

## C17H18N4O3 (±1 kcal/mol)

isomer: relative enthalpy (kcal/mol)
COCO[C@@H]1CCN[C@@H]1C(=O)Nc1ccc(C#N)c2cccnc12: 0.0
N#C[C@@H](c1ccc(C(=O)c2nc(O)co2)nc1)N1CCCCCC1: 32.6
CCOc1cc(/N=C(/C=N/O)c2ccccc2)ncc1NC(C)=O: 34.9
C#C[C@@]1(C(=O)c2nc(OC)nc3ccncc23)CCCO[C@H]1CN: 48.1
C[C@@H](c1nccnn1)c1nocc1O[C@H](C)COc1ccccc1: 73.4

## C9H16O2 (±0.5 kcal/mol)

CCOC1(C=O)CCCCC1: 0.0
CC#CCC(O)(O)C(C)(C)C: 17.4

## C17H26N2O3S (±0.3 kcal/mol)

COc1ccc(CCO)c(CCC[C@@]23CCSC[C@@H]2OCN3)n1: 0.0
COc1ccc(CCO)c(CCC[C@@]23CCSC[C@H]2OCN3)n1: 1.7

## C7H12O (±0.18 kcal/mol)

C=CC[C@@H]1O[C@H]1CC: 0.0
C=CC[C@@H]1O[C@@H]1CC: 1.3

## C9H18OSi (±0.2 kcal/mol)

C=C[C@@H](C)O/C=C/[Si](C)(C)C: 0.0
C=C[C@@H](C)O/C=C\[Si](C)(C)C: 0.3

## C5H9BF3N5O3S (±0.3 kcal/mol)

N[C@@H](S)n1nnnc1B(O)O[C@H](CO)C(F)(F)F: 0.0
N[C@@H](S)n1nnnc1B(O)O[C@@H](CO)C(F)(F)F: 0.0

## C12H13NO (±0.2 kcal/mol)

O=C1N[C@@H](c2ccccc2)[C@@H]1C1CC1: 0.0
O=C1N[C@@H](c2ccccc2)[C@H]1C1CC1: 0.5

## C3H6N2O3 (±0.4 kcal/mol)

NC(=O)NCC(=O)O: 0.0
CC(=O)NNC(=O)O: 23.6
CC(=O)ONC(N)=O: 40.5
CONC(=O)NC=O: 57.6
O=C(O)[C@@H]1N[C@H]1NO: 80.2
CC(=O)NC[N+](=O)[O-]: 81.6
CNC(=O)CON=O: 86.0
CN(C=O)C[N+](=O)[O-]: 92.8
NC/C(O)=C/[N+](=O)[O-]: 100.5
CN(CC=O)[N+](=O)[O-]: 118.4
O=[N+]([O-])[C@@H]1N[C@H]1CO: 120.6
CO[C@@H]1N[C@H]1[N+](=O)[O-]: 130.4